# Electron affinities of radicals (computed, gas phase, 298.15 K, from a machine-learned potential, ±2 kJ/mol)

radical,anion,electron affinity (kJ/mol)
[CH2]C(=O)OCC(C)CC,[CH2-]C(=O)OCC(C)CC,173
CCC(C)[CH]S(C)(=O)=O,CCC(C)[CH-]S(C)(=O)=O,196
[CH2]S(=O)(=O)CC(C)CC,[CH2-]S(=O)(=O)CC(C)CC,217